# Vibrations (calculated, gas phase, harmonic)

## O=C(OCO[C@H]1SCN[C@@H]2OCC[C@@H]12)c1cncc(Cl)c1, C13H15ClN2O4S

Harmonic vibrations (cm^-1): 13, 18, 25, 46, 60, 72, 96, 135, 144, 169, 190, 201, 209, 251, 287, 329, 338, 357, 379, 420, 426, 436, 464, 481, 489, 504, 559, 597, 659, 661, 687, 705, 730, 753, 773, 789, 819, 834, 863, 882, 918, 926, 953, 963, 968, 985, 989, 1026, 1039, 1093, 1105, 1107, 1118, 1124, 1130, 1152, 1162, 1176, 1191, 1193, 1212, 1244, 1255, 1267, 1282, 1298, 1301, 1316, 1321, 1335, 1335, 1356, 1376, 1382, 1405, 1416, 1444, 1449, 1475, 1478, 1496, 1509, 1511, 1538, 1606, 1632, 1793, 2991, 3052, 3053, 3060, 3075, 3077, 3086, 3102, 3131, 3142, 3172, 3191, 3209, 3218, 3507
Zero-point energy: 737.3 kJ/mol
Entropy at 298.15 K (vibrations below 60 cm^-1 counted as 60): 595.0 J/(mol K)
Rotational constants (GHz): 0.548, 0.110, 0.100

## COC[C@@H]1CC[C@H](C(C)C)CC1, C11H22O

Harmonic vibrations (cm^-1): 40, 44, 84, 93, 151, 180, 196, 229, 249, 254, 259, 314, 362, 382, 391, 407, 446, 470, 494, 502, 633, 794, 804, 831, 876, 916, 927, 948, 956, 975, 984, 986, 1010, 1041, 1073, 1090, 1118, 1119, 1149, 1165, 1180, 1188, 1196, 1203, 1225, 1235, 1254, 1277, 1301, 1308, 1330, 1345, 1354, 1370, 1378, 1380, 1389, 1394, 1405, 1411, 1421, 1438, 1480, 1484, 1490, 1495, 1496, 1499, 1504, 1506, 1511, 1514, 1525, 1530, 2968, 2970, 2989, 2997, 3003, 3011, 3019, 3021, 3024, 3027, 3030, 3042, 3045, 3063, 3085, 3088, 3093, 3095, 3101, 3124, 3126, 3138
Zero-point energy: 831.5 kJ/mol
Entropy at 298.15 K (vibrations below 60 cm^-1 counted as 60): 479.4 J/(mol K)
Rotational constants (GHz): 1.709, 0.444, 0.416